Heats of reaction (computed, gas phase, 298.15 K, from a machine-learned potential, ±3 kJ/mol):

| reaction | reaction enthalpy (kJ/mol) | ΔG (kJ/mol) |
| --- | --- | --- |
| CN(C)C(N)C(=O)OCF + ClCl → CN(CCl)C(N)C(=O)OCF + Cl | -135 | -133 |
| CN(C)C(N)C(=O)OCF + ClCl → CN(C)C(N)(Cl)C(=O)OCF + Cl | -123 | -120 |
| CC(=N)OCS + [H][H] → CC(N)OCS | -52 | -17 |
| CC(=N)OCS + ClCl → N=C(CCl)OCS + Cl | -108 | -105 |
| CP(C)(=O)CCCCCl + ClCl → CP(=O)(CCl)CCCCCl + Cl | -103 | -102 |
| CP(C)(=O)CCCCCl + O → CP(C)(=O)CCCCO + Cl | 11 | 18 |